**Reaction thermochemistry (computed, isolated molecules, 298.15 K, ±0.4 to 0.8 kcal/mol)**

reaction	type	reaction enthalpy (kcal/mol)
CC(=O)NC(=S)N[Si](C)(C)C + water (O) -> acetic acid (CC(=O)O) + C[Si](C)(C)NC(N)=S	hydrolysis of the C(=O)-N bond	3.3
CC(=O)NC(=S)N[Si](C)(C)C + chlorine (ClCl) -> C[Si](C)(C)NC(=S)NC(=O)CCl + hydrogen chloride (Cl)	chlorination of a saturated carbon	-25.1
CSC(N)C1CN1 + chlorine (ClCl) -> CSC(N)C1NC1Cl + hydrogen chloride (Cl)	chlorination of a saturated carbon	-28.6
CSC(N)C1CN1 + methane (C) -> CC1CN1 + CSCN	exchange of groups with methane	6.5
NNc1snnc1CCl + water (O) -> NNc1snnc1CO + hydrogen chloride (Cl)	exchange of chlorine for hydroxyl	5.0
NNc1snnc1CCl + methane (C) -> chloromethane (CCl) + Cc1nnsc1NN	exchange of groups with methane	4.3
C=C=CF + hydrogen bromide (Br) -> C=CC(F)Br	addition of hydrogen bromide to the C=C bond	-30.9
C=C=CF + hydrogen chloride (Cl) -> CC(Cl)=CF	addition of hydrogen chloride to the C=C bond	-30.6
C=CCNC(=O)C(CN)C(C)(C)C + bromine (BrBr) -> CC(C)(C)C(CN)C(=O)NCC(Br)CBr	addition of bromine to the C=C bond	-30.3
C=CCNC(=O)C(CN)C(C)(C)C + chlorine (ClCl) -> C=CCNC(=O)C(CN)C(C)(C)CCl + hydrogen chloride (Cl)	chlorination of a saturated carbon	-28.5
C1CC2CSCOC2C1 + chlorine (ClCl) -> ClC12CCCC1OCSC2 + hydrogen chloride (Cl)	chlorination of a saturated carbon	-33.4
C1CC2CSCOC2C1 + chlorine (ClCl) -> ClC1CC2CSCOC2C1 + hydrogen chloride (Cl)	chlorination of a saturated carbon	-29.8